Reaction energies (calculated, gas phase, 298.15 K, ±2 kJ/mol)

reaction: heat of reaction (kJ/mol)
- CC(C)(CN)CC(N)=O + methane (C) → CC(C)(C)CN + acetamide (CC(N)=O): 21.1
- CC(C)(CN)CC(N)=O + methane (C) → CC(C)CN + CCC(N)=O: 31.6
- C=CC(=O)CC#CC + hydrogen ([H][H]) → C=CC(O)CC#CC: -63.6
- C=CC(=O)CC#CC + hydrogen ([H][H]) → C=CC(=O)CC=CC: -164.5
- C=CC(=C)C#CC + water (O) → C=CC(C)(O)C#CC: -21.5
- C=CC(=C)C#CC + hydrogen ([H][H]) → C=C(C#CC)CC: -113.9
- C#CCC1CC1CC + chlorine (ClCl) → C#CCC1CC1CCCl + hydrogen chloride (Cl): -121.6
- C#CCC1CC1CC + hydrogen ([H][H]) → C#CCCCCCC: -141.9
- CS(N)(=O)=O + chlorine (ClCl) → NS(=O)(=O)CCl + hydrogen chloride (Cl): -94.3
- CC(C)CCC(C)F + methane (C) → CCCC(C)C + CCF: 30.7
- CC(C)CCC(C)F + chlorine (ClCl) → CC(F)CCC(C)CCl + hydrogen chloride (Cl): -120.6
- OCc1cocc1CO + nitric acid (O[N+](=O)[O-]) → O=[N+]([O-])c1occ(CO)c1CO + water (O): -104.4
- OCc1cocc1CO + methane (C) → methanol (CO) + Cc1cocc1CO: 27.9
- Clc1cscn1 + chlorine (ClCl) → Clc1csc(Cl)n1 + hydrogen chloride (Cl): -109.1
- Clc1cscn1 + nitric acid (O[N+](=O)[O-]) → O=[N+]([O-])c1nc(Cl)cs1 + water (O): -93.0
- C=CCCS + chlorine (ClCl) → C=CC(Cl)CS + hydrogen chloride (Cl): -127.1
- C=CCCS + hydrogen ([H][H]) → CCCCS: -124.5
- CSCC(=O)C=[N+]=[N-] + water (O) → CSCC(=O)CO + nitrogen (N#N): -210.1
- CSCC(=O)C=[N+]=[N-] + methanol (CO) → COC(O)(C=[N+]=[N-])CSC: -9.5
- [C-]#[N+]CCC(C)=O → CC(=O)CCC#N: -96.2
- [C-]#[N+]CCC(C)=O + methane (C) → 2-butanone (CCC(C)=O) + methyl isocyanide ([C-]#[N+]C): 14.6
- CCC1C=C(CCl)C1 + methane (C) → ethane (CC) + CC1C=C(CCl)C1: 12.4
- CCC1C=C(CCl)C1 + hydrogen chloride (Cl) → CCC1CC(Cl)(CCl)C1: -84.6